# Geometry and vibrations of Cc1cccc(S(C)(=O)=O)c1CO, C9H12O3S, calculated (gas phase, Å, at the energy minimum)

25
Cc1cccc(S(C)(=O)=O)c1CO
C 1.7771 -0.7173 -2.3116
C 0.9305 -0.9953 -1.0985
C 0.7161 -2.3139 -0.7001
C -0.0222 -2.6212 0.4348
C -0.5509 -1.5971 1.2050
C -0.3473 -0.2778 0.8092
S -1.0026 0.9591 1.8962
C -2.4899 1.4992 1.1092
O -0.0906 2.0720 1.9345
O -1.3825 0.3196 3.1198
C 0.3746 0.0529 -0.3473
C 0.6275 1.4815 -0.7777
O 1.7997 2.0124 -0.1931
H 2.2210 -1.6397 -2.6786
H 1.1894 -0.2850 -3.1219
H 2.5787 -0.0191 -2.0748
H 1.1473 -3.1128 -1.2887
H -0.1704 -3.6505 0.7270
H -1.0974 -1.7983 2.1142
H -2.2625 1.9120 0.1311
H -3.1623 0.6497 1.0313
H -2.9105 2.2637 1.7592
H -0.2305 2.1165 -0.5562
H 0.7799 1.5098 -1.8531
H 1.5781 2.1794 0.7302

Frequencies (harmonic, cm-1): 70, 74, 126, 147, 181, 190, 204, 221, 261, 290, 304, 348, 368, 399, 458, 482, 505, 532, 554, 565, 576, 651, 763, 771, 804, 838, 852, 942, 970, 976, 989, 1004, 1029, 1063, 1077, 1109, 1144, 1185, 1200, 1216, 1240, 1283, 1329, 1352, 1363, 1391, 1419, 1440, 1458, 1462, 1467, 1496, 1499, 1508, 1530, 1620, 1639, 3042, 3061, 3066, 3110, 3126, 3135, 3167, 3179, 3180, 3203, 3220, 3770
Zero-point energy: 126.1 kcal/mol
Entropy at 298.15 K (vibrations below 60 cm^-1 counted as 60): 461.4 J/(mol K)
Rotational constants (GHz): 1.094, 0.624, 0.453